Tautomeric equilibria (calculated, gas phase, 298.15 K, ±0.018 eV):

{"tautomer_a": "CC(CC=CO)C1CC1", "tautomer_b": "CC(CCC=O)C1CC1", "delta_h_a_to_b_ev": -0.376, "delta_g_a_to_b_ev": -0.374}
{"tautomer_a": "CC(CCCN)=C(O)O", "tautomer_b": "CC(CCCN)C(=O)O", "delta_h_a_to_b_ev": -0.859, "delta_g_a_to_b_ev": -0.840}
{"tautomer_a": "CC(CCCN)C(=N)O", "tautomer_b": "CC(CCCN)C(N)=O", "delta_h_a_to_b_ev": -0.533, "delta_g_a_to_b_ev": -0.494}
{"tautomer_a": "CC(CCCN)=C(N)O", "tautomer_b": "CC(CCCN)C(N)=O", "delta_h_a_to_b_ev": -0.740, "delta_g_a_to_b_ev": -0.743}